Conformers, calculated (isolated molecules, atoms numbered as in the SMILES, hydrogens last, ±0.1 kcal/mol)

**COc1coc(P(C)C)c1**

| conformer | shape | relative energy (kcal/mol) |
| --- | --- | --- |
| 1 | C1-O2-C3-C4 0°; O5-C6-P7-C8 -50° | 0.00 |
| 2 | C1-O2-C3-C4 180°; O5-C6-P7-C8 -50° | 1.54 |
| 3 | C1-O2-C3-C4 0°; O5-C6-P7-C8 -130° | 2.03 |

**CP(C)O/N=C/c1nnsn1**

| conformer | shape | relative energy (kcal/mol) |
| --- | --- | --- |
| 1 | C1-P2-O4-N5 51°; P2-O4-N5-C6 180°; N5-C6-C7-N8 -1° | 0.00 |
| 2 | C1-P2-O4-N5 51°; P2-O4-N5-C6 -180°; N5-C6-C7-N8 180° | 0.00 |
| 3 | C1-P2-O4-N5 -176°; P2-O4-N5-C6 179°; N5-C6-C7-N8 176° | 1.31 |
| 4 | C1-P2-O4-N5 -177°; P2-O4-N5-C6 178°; N5-C6-C7-N8 -4° | 1.51 |

**CP(C)O/N=C\c1nnsn1**

| conformer | shape | relative energy (kcal/mol) |
| --- | --- | --- |
| 1 | C1-P2-O4-N5 -51°; P2-O4-N5-C6 180°; N5-C6-C7-N8 -180° | 0.00 |
| 2 | C1-P2-O4-N5 172°; P2-O4-N5-C6 180°; N5-C6-C7-N8 178° | 0.56 |
| 3 | C1-P2-O4-N5 -51°; P2-O4-N5-C6 180°; N5-C6-C7-N8 0° | 1.14 |
| 4 | C1-P2-O4-N5 -87°; P2-O4-N5-C6 179°; N5-C6-C7-N8 -4° | 1.40 |

**CC(C)(C)COC(=O)/C=C\CO**

| conformer | shape | relative energy (kcal/mol) |
| --- | --- | --- |
| 1 | C1-C2-C5-O6 -61°; C2-C5-O6-C7 -177°; C5-O6-C7-O8 0°; O6-C7-C9-C10 -168°; C9-C10-C11-O12 -67°; hydrogen bond O12-H···O8 1.95 Å | 0.00 |
| 2 | C1-C2-C5-O6 61°; C2-C5-O6-C7 179°; C5-O6-C7-O8 0°; O6-C7-C9-C10 -173°; C9-C10-C11-O12 -62°; hydrogen bond O12-H···O8 1.92 Å | 0.01 |
| 3 | C1-C2-C5-O6 61°; C2-C5-O6-C7 -105°; C5-O6-C7-O8 -1°; O6-C7-C9-C10 -171°; C9-C10-C11-O12 -64°; hydrogen bond O12-H···O8 1.93 Å | 0.29 |
| 4 | C1-C2-C5-O6 -62°; C2-C5-O6-C7 176°; C5-O6-C7-O8 0°; O6-C7-C9-C10 178°; C9-C10-C11-O12 -179° | 1.20 |
| 5 | C1-C2-C5-O6 62°; C2-C5-O6-C7 -105°; C5-O6-C7-O8 -2°; O6-C7-C9-C10 -179°; C9-C10-C11-O12 178° | 1.46 |